**Computed conformers of C=Cc1csc(C(C)C)n1 (isolated molecules, atoms numbered as in the SMILES, hydrogens last, ±0.1 kcal/mol)**

| conformer | shape | energy above the lowest (kcal/mol) |
| --- | --- | --- |
| 1 | C1-C2-C3-C4 180°; S5-C6-C7-C8 119° | 0.00 |
| 2 | C1-C2-C3-C4 -180°; S5-C6-C7-C8 -62° | 0.28 |
| 3 | C1-C2-C3-C4 1°; S5-C6-C7-C8 -118° | 1.53 |
| 4 | C1-C2-C3-C4 -1°; S5-C6-C7-C8 63° | 1.82 |